# Calculated conformers (isolated molecules, atoms numbered as in the SMILES, hydrogens last, machine-learned potential, ±0.1 kcal/mol)

## O=C(c1[nH]ccc1F)C(F)F

conformer	shape	relative energy (kcal/mol)
1	O1-C2-C3-N4 0°; O1-C2-C9-F10 120°	0.00
2	O1-C2-C3-N4 3°; O1-C2-C9-F10 8°	0.50
3	O1-C2-C3-N4 178°; O1-C2-C9-F10 -125°	2.18

## O=C(c1c2ccccc2cc2ccccc12)[C@H]1CCCCS1

conformer	shape	relative energy (kcal/mol)
1	O1-C2-C3-C4 -63°; O1-C2-C17-C18 -33°; C2 on C17 axial	0.00
2	O1-C2-C3-C4 -117°; O1-C2-C17-C18 -87°; C2 on C17 equatorial	1.19
3	O1-C2-C3-C4 -70°; O1-C2-C17-C18 -18°; C2 on C17 equatorial	1.36